Bonds broken and formed, computed (gas phase, 298.15 K, bond dissociation enthalpies in kcal/mol, from a machine-learned potential, ±0.5 kcal/mol):

C=CC(NC(C)=O)OCC=COC + hydrogen chloride, Cl → C=CC(Cl)NC(C)=O + COC=CCO: ΔH 3.4 kcal/mol
  broken: C-O in C=CC(NC(C)=O)OCC=COC 71.2, Cl-H in hydrogen chloride, Cl 103.0
  formed: C-Cl in C=CC(Cl)NC(C)=O 64.8, O-H in COC=CCO 106.0

FC(F)CO[SiH2]Cl + ammonia, N → NCO[SiH2]Cl + FCF: ΔH 7.6 kcal/mol
  broken: C-C in FC(F)CO[SiH2]Cl 91.9, N-H in ammonia, N 107.2
  formed: C-N in NCO[SiH2]Cl 89.9, C-H in FCF 101.6